# Conformers, computed (isolated molecules, atoms numbered as in the SMILES, hydrogens last, ±0.4 kJ/mol)

## CN(c1nncc(/C=N\O)n1)[C@H]1CCCC[C@@H]1O

| conformer | shape | energy above the lowest (kJ/mol) |
| --- | --- | --- |
| 1 | C1-N2-C3-N4 -166°; C6-C7-C8-N9 179°; C8-N9-O10-H24 0°; C1-N2-C12-C13 -56°; C16-C17-O18-H35 -78°; N2 on C12 equatorial; O18 on C17 equatorial; hydrogen bond O10-H···N11 1.74 Å | 0.0 |
| 2 | C1-N2-C3-N4 169°; C6-C7-C8-N9 4°; C8-N9-O10-H24 179°; C1-N2-C12-C13 -60°; C16-C17-O18-H35 -162°; N2 on C12 equatorial; O18 on C17 equatorial | 6.7 |
| 3 | C1-N2-C3-N4 14°; C6-C7-C8-N9 2°; C8-N9-O10-H24 -180°; C1-N2-C12-C13 -54°; C16-C17-O18-H35 -86°; N2 on C12 equatorial; O18 on C17 equatorial | 7.9 |
| 4 | C1-N2-C3-N4 -177°; C6-C7-C8-N9 -4°; C8-N9-O10-H24 -180°; C1-N2-C12-C13 106°; C16-C17-O18-H35 180°; N2 on C12 equatorial; O18 on C17 equatorial | 10.7 |
| 5 | C1-N2-C3-N4 -7°; C6-C7-C8-N9 179°; C8-N9-O10-H24 0°; C1-N2-C12-C13 122°; C16-C17-O18-H35 62°; N2 on C12 equatorial; O18 on C17 equatorial; hydrogen bond O10-H···N11 1.73 Å | 11.0 |

## C[C@H](COc1ccccc1)OC(=O)CBr

| conformer | shape | energy above the lowest (kJ/mol) |
| --- | --- | --- |
| 1 | C1-C2-C3-O4 63°; C2-C3-O4-C5 82°; C3-O4-C5-C6 178°; C1-C2-O11-C12 -155°; C2-O11-C12-O13 -4° | 0.0 |
| 2 | C1-C2-C3-O4 172°; C2-C3-O4-C5 -180°; C3-O4-C5-C6 -180°; C1-C2-O11-C12 -84°; C2-O11-C12-O13 -3° | 0.5 |
| 3 | C1-C2-C3-O4 -54°; C2-C3-O4-C5 -178°; C3-O4-C5-C6 179°; C1-C2-O11-C12 -156°; C2-O11-C12-O13 -3° | 1.5 |
| 4 | C1-C2-C3-O4 63°; C2-C3-O4-C5 -179°; C3-O4-C5-C6 -2°; C1-C2-O11-C12 -153°; C2-O11-C12-O13 -5° | 2.8 |

## CSc1cnccc1S(C)(=O)=O

| conformer | shape | energy above the lowest (kJ/mol) |
| --- | --- | --- |
| 1 | C1-S2-C3-C4 -96°; C7-C8-S9-C10 -116° | 0.0 |
| 2 | C1-S2-C3-C4 16°; C7-C8-S9-C10 -107° | 0.6 |
| 3 | C1-S2-C3-C4 -90°; C7-C8-S9-C10 4° | 20.0 |

## CS(=O)(=O)/C=C/C(=O)O

| conformer | shape | energy above the lowest (kJ/mol) |
| --- | --- | --- |
| 1 | C1-S2-C5-C6 118°; C5-C6-C7-O8 3°; C6-C7-O9-H15 180° | 0.0 |
| 2 | C1-S2-C5-C6 115°; C5-C6-C7-O8 -180°; C6-C7-O9-H15 -180° | 1.6 |
| 3 | C1-S2-C5-C6 -179°; C5-C6-C7-O8 -1°; C6-C7-O9-H15 -180° | 12.4 |
| 4 | C1-S2-C5-C6 179°; C5-C6-C7-O8 180°; C6-C7-O9-H15 -180° | 15.1 |

## CS(=O)(=O)/C=C\C(=O)O

| conformer | shape | energy above the lowest (kJ/mol) |
| --- | --- | --- |
| 1 | C1-S2-C5-C6 84°; C5-C6-C7-O8 -58°; C6-C7-O9-H15 180° | 0.0 |
| 2 | C1-S2-C5-C6 68°; C5-C6-C7-O8 -146°; C6-C7-O9-H15 0°; hydrogen bond O9-H···O3 1.74 Å | 1.4 |
| 3 | C1-S2-C5-C6 -91°; C5-C6-C7-O8 -122°; C6-C7-O9-H15 -178° | 4.2 |

## C/C=C/C(=O)C[Si](C)(C)C

| conformer | shape | energy above the lowest (kJ/mol) |
| --- | --- | --- |
| 1 | C2-C3-C4-O5 -177°; C3-C4-C6-Si7 -95°; C4-C6-Si7-C8 -61° | 0.0 |
| 2 | C2-C3-C4-O5 2°; C3-C4-C6-Si7 -91°; C4-C6-Si7-C8 -63° | 0.1 |
| 3 | C2-C3-C4-O5 1°; C3-C4-C6-Si7 -90°; C4-C6-Si7-C8 179° | 0.2 |
| 4 | C2-C3-C4-O5 -180°; C3-C4-C6-Si7 179°; C4-C6-Si7-C8 62° | 6.6 |